Reaction thermochemistry, computed (gas phase, 298.15 K, from a machine-learned potential, ±3 kJ/mol)

reaction: type | heat of reaction (kJ/mol) | Gibbs energy of reaction (kJ/mol) | log10 K
CC#CC=C(O)CCN + O -> CC#CCC(O)(O)CCN: addition of water to the C=C bond | -41.0 | 6.9 | -1.2
CC#CC=C(O)CCN + Cl -> CC#CCC(O)(Cl)CCN: addition of hydrogen chloride to the C=C bond | -43.6 | 3.0 | -0.5
C#Cc1cscc1Cl + [H][H] -> C=Cc1cscc1Cl: hydrogenation of the C#C bond to C=C | -173.6 | -137.4 | 24.1
C#Cc1cscc1Cl + ClCl -> C#Cc1c(Cl)csc1Cl + Cl: chlorination of the aromatic ring | -103.4 | -101.8 | 17.8